Computed bond lengths and angles (isolated molecules, atoms numbered as in the SMILES, hydrogens last)

COC[C@H]1CC[C@@H]([N+](=O)[O-])CC1

bond: length (Å)
- C1-O2: 1.409
- O2-C3: 1.410
- C3-C4: 1.519
- C4-C5: 1.530
- C5-C6: 1.528
- C6-C7: 1.520
- C7-N8: 1.502
- N8=O9: 1.222
- N8-O10: 1.222
- C7-C11: 1.521
- C11-C12: 1.527
- C12-C4: 1.530
- C1-H13: 1.094
- C1-H14: 1.086
- C1-H15: 1.094
- C3-H16: 1.098
- C3-H17: 1.097
- C4-H18: 1.092
- C5-H19: 1.093
- C5-H20: 1.091
- C6-H21: 1.090
- C6-H22: 1.091
- C7-H23: 1.088
- C11-H24: 1.090
- C11-H25: 1.090
- C12-H26: 1.093
- C12-H27: 1.088

angle: value (degrees)
- C1-O2-C3: 111.5
- O2-C3-C4: 108.8
- C3-C4-C5: 111.1
- C3-C4-C12: 112.2
- C5-C4-C12: 110.2
- C4-C5-C6: 112.7
- C5-C6-C7: 109.7
- C6-C7-N8: 109.3
- C6-C7-C11: 112.0
- N8-C7-C11: 109.3
- C7-N8-O9: 117.3
- C7-N8-O10: 117.7
- O9-N8-O10: 125.0
- C7-C11-C12: 109.6

COC[C@H]1CC[C@H]([N+](=O)[O-])CC1

bond: length (Å)
- C1-O2: 1.408
- O2-C3: 1.409
- C3-C4: 1.514
- C4-C5: 1.526
- C5-C6: 1.525
- C6-C7: 1.520
- C7-N8: 1.502
- N8=O9: 1.222
- N8-O10: 1.222
- C7-C11: 1.520
- C11-C12: 1.525
- C12-C4: 1.526
- C1-H13: 1.094
- C1-H14: 1.094
- C1-H15: 1.086
- C3-H16: 1.098
- C3-H17: 1.100
- C4-H18: 1.095
- C5-H19: 1.095
- C5-H20: 1.091
- C6-H21: 1.091
- C6-H22: 1.091
- C7-H23: 1.088
- C11-H24: 1.090
- C11-H25: 1.091
- C12-H26: 1.096
- C12-H27: 1.088

angle: value (degrees)
- C1-O2-C3: 111.6
- O2-C3-C4: 109.2
- C3-C4-C5: 110.4
- C3-C4-C12: 111.5
- C5-C4-C12: 110.3
- C4-C5-C6: 111.5
- C5-C6-C7: 109.7
- C6-C7-N8: 109.4
- C6-C7-C11: 111.7
- N8-C7-C11: 109.3
- C7-N8-O9: 117.6
- C7-N8-O10: 117.4
- O9-N8-O10: 125.0
- C7-C11-C12: 109.7

C=CO[C@@H](/C=C/CC#N)C(C)=O

bond: length (Å)
- C1=C2: 1.333
- C2-O3: 1.360
- O3-C4: 1.411
- C4-C5: 1.498
- C5=C6: 1.329
- C6-C7: 1.503
- C7-C8: 1.466
- C8#N9: 1.156
- C4-C10: 1.537
- C10-C11: 1.500
- C10=O12: 1.209
- C1-H13: 1.079
- C1-H14: 1.078
- C2-H15: 1.080
- C4-H16: 1.093
- C5-H17: 1.084
- C6-H18: 1.082
- C7-H19: 1.091
- C7-H20: 1.089
- C11-H21: 1.090
- C11-H22: 1.090
- C11-H23: 1.085

angle: value (degrees)
- C1-C2-O3: 127.8
- C2-O3-C4: 116.0
- O3-C4-C5: 109.2
- O3-C4-C10: 112.7
- C5-C4-C10: 107.1
- C4-C5-C6: 124.3
- C5-C6-C7: 122.6
- C6-C7-C8: 111.3
- C7-C8-N9: 178.7
- C4-C10-C11: 117.2
- C4-C10-O12: 118.8
- C11-C10-O12: 123.9

C=CO[C@@H](/C=C\CC#N)C(C)=O

bond: length (Å)
- C1=C2: 1.333
- C2-O3: 1.360
- O3-C4: 1.415
- C4-C5: 1.501
- C5=C6: 1.333
- C6-C7: 1.504
- C7-C8: 1.465
- C8#N9: 1.156
- C4-C10: 1.535
- C10-C11: 1.499
- C10=O12: 1.210
- C1-H13: 1.078
- C1-H14: 1.079
- C2-H15: 1.080
- C4-H16: 1.093
- C5-H17: 1.082
- C6-H18: 1.082
- C7-H19: 1.092
- C7-H20: 1.088
- C11-H21: 1.085
- C11-H22: 1.090
- C11-H23: 1.090

angle: value (degrees)
- C1-C2-O3: 127.7
- C2-O3-C4: 115.9
- O3-C4-C5: 106.6
- O3-C4-C10: 112.5
- C5-C4-C10: 108.5
- C4-C5-C6: 125.5
- C5-C6-C7: 125.3
- C6-C7-C8: 111.3
- C7-C8-N9: 178.9
- C4-C10-C11: 117.3
- C4-C10-O12: 119.0
- C11-C10-O12: 123.6

O=C1C=C(CF)C(=O)O1

bond: length (Å)
- O1=C2: 1.188
- C2-C3: 1.482
- C3=C4: 1.333
- C4-C5: 1.483
- C5-F6: 1.377
- C4-C7: 1.488
- C7=O8: 1.192
- C7-O9: 1.375
- O9-C2: 1.393
- C3-H10: 1.076
- C5-H11: 1.090
- C5-H12: 1.090

angle: value (degrees)
- O1-C2-C3: 130.1
- O1-C2-O9: 122.0
- C3-C2-O9: 107.9
- C2-C3-C4: 107.9
- C3-C4-C5: 130.7
- C3-C4-C7: 107.8
- C5-C4-C7: 121.5
- C4-C5-F6: 109.7
- C4-C7-O8: 128.5
- C4-C7-O9: 108.1
- O8-C7-O9: 123.4
- C7-O9-C2: 108.3

O=C(CCCO)c1nsnc1C(=O)N(C(F)F)[C@@]1(Br)CC[C@@H]1O

bond: length (Å)
- O1=C2: 1.214
- C2-C3: 1.500
- C3-C4: 1.531
- C4-C5: 1.518
- C5-O6: 1.418
- C2-C7: 1.491
- C7:N8: 1.326
- N8:S9: 1.616
- S9:N10: 1.624
- N10:C11: 1.320
- C11-C12: 1.496
- C12=O13: 1.208
- C12-N14: 1.388
- N14-C15: 1.434
- C15-F16: 1.356
- C15-F17: 1.346
- N14-C18: 1.429
- C18-Br19: 1.991
- C18-C20: 1.543
- C20-C21: 1.540
- C21-C22: 1.537
- C22-O23: 1.389
- C11:C7: 1.422
- C22-C18: 1.567
- C3-H24: 1.091
- C3-H25: 1.087
- C4-H26: 1.092
- C4-H27: 1.094
- C5-H28: 1.093
- C5-H29: 1.089
- O6-H30: 0.959
- C15-H31: 1.083
- C20-H32: 1.083
- C20-H33: 1.088
- C21-H34: 1.085
- C21-H35: 1.088
- C22-H36: 1.089
- O23-H37: 0.964

angle: value (degrees)
- O1-C2-C3: 123.7
- O1-C2-C7: 118.3
- C3-C2-C7: 118.0
- C2-C3-C4: 110.6
- C3-C4-C5: 111.7
- C4-C5-O6: 112.8
- C2-C7-N8: 122.6
- C2-C7-C11: 124.5
- N8-C7-C11: 112.8
- C7-N8-S9: 107.2
- N8-S9-N10: 99.4
- S9-N10-C11: 106.6
- N10-C11-C12: 119.8
- N10-C11-C7: 113.9